Conformers (calculated, isolated molecules, atoms numbered as in the SMILES, hydrogens last, ±0.004 eV)

**CN(C)c1ccc2ccc(N(C)C)nc2c1**

| conformer | shape | ΔE (eV) |
| --- | --- | --- |
| 1 | C1-N2-C4-C5 -48°; C9-C10-N11-C12 18° | 0.000 |
| 2 | C1-N2-C4-C5 24°; C9-C10-N11-C12 20° | 0.002 |
| 3 | C1-N2-C4-C5 -169°; C9-C10-N11-C12 168° | 0.002 |

**CSC/C=C/c1cccc(C#N)c1**

| conformer | shape | ΔE (eV) |
| --- | --- | --- |
| 1 | C1-S2-C3-C4 67°; S2-C3-C4-C5 -112°; C4-C5-C6-C7 -10° | 0.000 |
| 2 | C1-S2-C3-C4 67°; S2-C3-C4-C5 -112°; C4-C5-C6-C7 171° | 0.004 |
| 3 | C1-S2-C3-C4 67°; S2-C3-C4-C5 -111°; C4-C5-C6-C7 165° | 0.004 |
| 4 | C1-S2-C3-C4 -168°; S2-C3-C4-C5 -109°; C4-C5-C6-C7 17° | 0.078 |

**CSC/C=C\c1cccc(C#N)c1**

| conformer | shape | ΔE (eV) |
| --- | --- | --- |
| 1 | C1-S2-C3-C4 -179°; S2-C3-C4-C5 -100°; C4-C5-C6-C7 -144° | 0.000 |
| 2 | C1-S2-C3-C4 68°; S2-C3-C4-C5 -111°; C4-C5-C6-C7 132° | 0.006 |
| 3 | C1-S2-C3-C4 67°; S2-C3-C4-C5 -110°; C4-C5-C6-C7 -51° | 0.006 |
| 4 | C1-S2-C3-C4 -175°; S2-C3-C4-C5 -102°; C4-C5-C6-C7 39° | 0.010 |
| 5 | C1-S2-C3-C4 -60°; S2-C3-C4-C5 -100°; C4-C5-C6-C7 41° | 0.032 |

**NN[C@H]1CSC[C@@H]2CCC[C@H]21**

| conformer | shape | ΔE (eV) |
| --- | --- | --- |
| 1 | H12-N1-N2-C3 -92°; N1-N2-C3-C4 62°; N2 on C3 axial; C8 on C7 equatorial; C10 on C11 equatorial | 0.000 |
| 2 | H12-N1-N2-C3 -33°; N1-N2-C3-C4 71°; N2 on C3 axial; C8 on C7 equatorial; C10 on C11 equatorial | 0.045 |
| 3 | H12-N1-N2-C3 -88°; N1-N2-C3-C4 63°; N2 on C3 axial; C8 on C7 equatorial; C10 on C11 equatorial | 0.111 |
| 4 | H12-N1-N2-C3 -92°; N1-N2-C3-C4 -60°; N2 on C3 axial; C8 on C7 equatorial; C10 on C11 equatorial | 0.202 |

**CSCC(=O)[C@H](O)[N+](=O)[O-]**

| conformer | shape | ΔE (eV) |
| --- | --- | --- |
| 1 | C1-S2-C3-C4 69°; S2-C3-C4-O5 -97°; C3-C4-C6-O7 -162°; C4-C6-O7-H17 -24°; C4-C6-N8-O9 -81°; hydrogen bond O7-H···O5 2.07 Å | 0.000 |
| 2 | C1-S2-C3-C4 58°; S2-C3-C4-O5 -104°; C3-C4-C6-O7 -14°; C4-C6-O7-H17 -51°; C4-C6-N8-O9 -102° | 0.097 |
| 3 | C1-S2-C3-C4 -59°; S2-C3-C4-O5 108°; C3-C4-C6-O7 -93°; C4-C6-O7-H17 -75°; C4-C6-N8-O9 -73° | 0.127 |
| 4 | C1-S2-C3-C4 67°; S2-C3-C4-O5 6°; C3-C4-C6-O7 -163°; C4-C6-O7-H17 -25°; C4-C6-N8-O9 -84°; hydrogen bond O7-H···O5 2.06 Å | 0.127 |

**C#C[C@H](CN(O)c1ccc[nH]1)c1ccccc1S(N)(=O)=O**

| conformer | shape | ΔE (eV) |
| --- | --- | --- |
| 1 | C2-C3-C4-N5 -176°; C3-C4-N5-O6 109°; C4-N5-O6-H26 -124°; C4-N5-C7-C8 -104°; C2-C3-C12-C13 31°; hydrogen bond N11-H···O21 2.14 Å | 0.000 |
| 2 | C2-C3-C4-N5 164°; C3-C4-N5-O6 -61°; C4-N5-O6-H26 76°; C4-N5-C7-C8 33°; C2-C3-C12-C13 53°; hydrogen bond O6-H···O20 1.82 Å | 0.041 |
| 3 | C2-C3-C4-N5 67°; C3-C4-N5-O6 -97°; C4-N5-O6-H26 107°; C4-N5-C7-C8 125°; C2-C3-C12-C13 40°; hydrogen bond N11-H···O21 2.13 Å | 0.089 |
| 4 | C2-C3-C4-N5 -92°; C3-C4-N5-O6 73°; C4-N5-O6-H26 -132°; C4-N5-C7-C8 -107°; C2-C3-C12-C13 19°; hydrogen bond N11-H···O21 2.04 Å | 0.105 |
| 5 | C2-C3-C4-N5 117°; C3-C4-N5-O6 153°; C4-N5-O6-H26 -86°; C4-N5-C7-C8 -159°; C2-C3-C12-C13 17°; hydrogen bond O6-H···O21 1.98 Å | 0.135 |